# Computed bonds broken and formed (isolated molecules, 298.15 K, bond dissociation enthalpies in kJ/mol, machine-learned potential, ±1.8 kJ/mol)

O=C(S)CCF + C (methane) → CCCC(=O)S + F (hydrogen fluoride); broken C-F in O=C(S)CCF 468, C-H in C (methane) 438; formed C-C in CCCC(=O)S 377, F-H in F (hydrogen fluoride) 570; ΔH 906 - 947 = -41 kJ/mol